# Heats of reaction (computed, gas phase, 298.15 K, ±3 kJ/mol)

reaction: type | heat of reaction (kJ/mol) | Gibbs energy of reaction (kJ/mol)
COc1ncc(C(C)C)c(C(N)=O)n1 -> COc1ncc(C(C)C)c(C#N)n1 + O: reverse of the addition of water to the C≡N bond | 92 | 43
COc1nc(C#N)c(C(C)C)c([N+](=O)[O-])n1 + O -> COc1ncc(C(C)C)c(C#N)n1 + O[N+](=O)[O-]: reverse of the nitration of the aromatic ring with nitric acid | 96 | 91
COc1ncc(C)nn1 + FC(F)F -> COc1ncc(C(F)(F)F)nn1 + C: reverse of the exchange of groups with methane | 3 | 13
COc1nnc(C(F)(F)F)c(Cl)n1 + Cl -> COc1ncc(C(F)(F)F)nn1 + ClCl: reverse of the chlorination of the aromatic ring | 116 | 113
CSCc1cnc(OCCl)c(B(O)O)n1 + Cl -> COc1ncc(CSC)nc1B(O)O + ClCl: reverse of the chlorination of a saturated carbon | 119 | 115
COc1nc(Cl)c(CSC)nc1B(O)O + Cl -> COc1ncc(CSC)nc1B(O)O + ClCl: reverse of the chlorination of the aromatic ring | 127 | 123